# Acidities (calculated, isolated molecules, 298.15 K, ±1.9 kJ/mol)

## CCCC(C)CS

{"ion_formed": "CCCC(C)C[S-]", "atom": "S", "deprotonation_enthalpy_kj_per_mol": 1474}

## COC(O)c1nnon1

{"ion_formed": "COC([O-])c1nnon1", "atom": "O", "deprotonation_enthalpy_kj_per_mol": 1453}